**Conformers (computed, gas phase, atoms numbered as in the SMILES, hydrogens last, from a machine-learned potential, ±0.1 kcal/mol)**

C=CCO[C@H]1Cc2c(cccc2S(N)(=O)=O)[C@H](Cl)C1

conformer: shape, relative energy (kcal/mol)
1: C1-C2-C3-O4 -126°; C2-C3-O4-C5 58°; C3-O4-C5-C6 53°; C11-C12-S13-N14 122°; C12-S13-N14-H31 -99°, 0.00
2: C1-C2-C3-O4 129°; C2-C3-O4-C5 -98°; C3-O4-C5-C6 65°; C11-C12-S13-N14 -124°; C12-S13-N14-H31 -116°, 1.01
3: C1-C2-C3-O4 0°; C2-C3-O4-C5 175°; C3-O4-C5-C6 75°; C11-C12-S13-N14 -120°; C12-S13-N14-H31 105°, 1.23
4: C1-C2-C3-O4 0°; C2-C3-O4-C5 -180°; C3-O4-C5-C6 157°; C11-C12-S13-N14 -122°; C12-S13-N14-H31 109°, 1.31
5: C1-C2-C3-O4 -128°; C2-C3-O4-C5 -177°; C3-O4-C5-C6 157°; C11-C12-S13-N14 -121°; C12-S13-N14-H31 107°, 1.50

O=C(O)[C@H]1CCCNCNC1

1: O1-C2-O3-H12 0°; O1-C2-C4-C5 14°, 0.00
2: O1-C2-O3-H12 -179°; O1-C2-C4-C5 87°; hydrogen bond O3-H···N10 1.78 Å, 0.10
3: O1-C2-O3-H12 0°; O1-C2-C4-C5 119°, 2.35
4: O1-C2-O3-H12 1°; O1-C2-C4-C5 -103°, 2.42
5: O1-C2-O3-H12 0°; O1-C2-C4-C5 125°, 4.76

C#C[C@H]1C[C@H](N[C@]2(NN)S[C@H]3S[C@H]3[C@@H]2C(F)F)CN1

1: C4-C5-N6-C7 89°; C5-N6-C7-N8 121°; N6-C7-N8-N9 -66°; C7-N8-N9-H27 -81°; C13-C14-C15-F16 67°, 0.00
2: C4-C5-N6-C7 160°; C5-N6-C7-N8 147°; N6-C7-N8-N9 82°; C7-N8-N9-H27 103°; C13-C14-C15-F16 70°, 1.26
3: C4-C5-N6-C7 149°; C5-N6-C7-N8 175°; N6-C7-N8-N9 -176°; C7-N8-N9-H27 80°; C13-C14-C15-F16 -51°, 2.46
4: C4-C5-N6-C7 161°; C5-N6-C7-N8 134°; N6-C7-N8-N9 -73°; C7-N8-N9-H27 -38°; C13-C14-C15-F16 154°, 2.90
5: C4-C5-N6-C7 146°; C5-N6-C7-N8 177°; N6-C7-N8-N9 -177°; C7-N8-N9-H27 80°; C13-C14-C15-F16 62°, 3.57

O=C(O)COC(=O)[C@H](O)Cl

1: O1-C2-O3-H11 0°; O1-C2-C4-O5 -1°; C2-C4-O5-C6 -76°; C4-O5-C6-O7 -2°; O5-C6-C8-O9 -161°; hydrogen bond O9-H···O7 2.17 Å, 0.00
2: O1-C2-O3-H11 -1°; O1-C2-C4-O5 2°; C2-C4-O5-C6 74°; C4-O5-C6-O7 4°; O5-C6-C8-O9 -157°; hydrogen bond O9-H···O7 2.20 Å, 0.77
3: O1-C2-O3-H11 -2°; O1-C2-C4-O5 173°; C2-C4-O5-C6 -74°; C4-O5-C6-O7 1°; O5-C6-C8-O9 -160°; hydrogen bond O9-H···O7 2.18 Å, 0.98
4: O1-C2-O3-H11 2°; O1-C2-C4-O5 -169°; C2-C4-O5-C6 70°; C4-O5-C6-O7 2°; O5-C6-C8-O9 -158°; hydrogen bond O9-H···O7 2.19 Å, 1.22
5: O1-C2-O3-H11 0°; O1-C2-C4-O5 4°; C2-C4-O5-C6 75°; C4-O5-C6-O7 3°; O5-C6-C8-O9 39°, 2.01

C#Cc1sncc1/C(=N/O)[Si](C)(C)C

1: C6-C7-C8-N9 58°; C8-N9-O10-H17 -178°; C7-C8-Si11-C12 -117°, 0.00
2: C6-C7-C8-N9 -118°; C8-N9-O10-H17 -179°; C7-C8-Si11-C12 -1°, 1.16

O=C1CC[C@H](F)C[C@@H]1S

1: C7-C8-S9-H18 -125°, 0.00
2: C7-C8-S9-H18 -45°, 0.05
3: C7-C8-S9-H18 165°, 0.11
4: C7-C8-S9-H18 57°, 0.99
5: C7-C8-S9-H18 -150°, 2.46